Enthalpies of isomers (computed, isolated molecules, 298.15 K)

**C15H18O (±1.1 kJ/mol)**

isomer	relative enthalpy (kJ/mol)
C=C(CO/C=C\Cc1ccccc1)C1CC1	3
C=C(CO/C=C/Cc1ccccc1)C1CC1	0

**C15H14N4O3 (±4 kJ/mol)**

isomer	relative enthalpy (kJ/mol)
CC(C)(C)c1c([N+](=O)[O-])ccc(C#N)c1Oc1ccnnc1	434
C#Cc1nccc(OCC)c1C(=O)Nc1ncc(OC)cn1	204
O=C(Cc1nc2cnccc2o1)[C@@H]1CCCc2onnc2C1	133
Cn1cnc2ccnc(CC(=O)c3ccc(NO)c(O)c3)c21	98
CO[C@@H](c1cccnc1)c1cc[nH]c1C(=O)Oc1cnc[nH]1	40
C=Cc1c(Oc2cnnc(NC(C)=O)c2)cccc1C(N)=O	40
O=C[C@@H]1c2ncccc2C[C@H]1C(=O)N(CO)c1cncnc1	0

**C12H12N2O2S (±1.1 kJ/mol)**

isomer	relative enthalpy (kJ/mol)
O[C@@H](c1ccc2ncncc2c1)[C@H]1COCS1	0
O[C@@H](c1ccc2ncncc2c1)[C@@H]1COCS1	0